Computed geometry (isolated molecules, Å, at the energy minimum):

25
C8H15NS
C -2.4799 1.1868 -0.4754
H 3.0293 -1.1919 1.5681
S -0.3359 1.2833 -2.7362
H 2.4793 -1.2253 -1.3129
H -2.2611 2.2155 -0.1904
C -2.2076 0.1903 0.6896
H 3.5991 -0.1751 -0.4195
H 2.3716 0.5369 -1.4730
H -2.7378 0.5102 1.5876
H -2.6455 -0.7676 0.3991
C 2.5743 -0.2701 -0.7734
C -0.7198 -0.0451 1.0718
C 1.9745 -1.2471 1.3057
C -1.4892 0.6687 -1.4783
C 0.2895 -0.2600 -0.1004
H 1.3958 -1.1318 2.2182
H 0.0916 -1.2203 -0.6081
H -1.6821 -0.3766 -1.7011
H -0.6912 -0.8970 1.7512
C -0.1199 0.8894 -0.9779
H -3.5219 1.1209 -0.7865
H 1.7771 -2.2475 0.8880
H -0.0112 1.8235 -0.4351
N 1.6658 -0.1872 0.3603
H -0.3447 0.8170 1.6287
SMILES: CN(C)[C@H]1CCC[C@H]2S[C@@H]21

37
C13H15F2N3O4
C -0.0365 -1.7688 -0.6340
H -0.9739 1.3615 -0.8194
H -4.6311 -1.8412 -0.9963
H 3.9695 2.7060 -1.4576
O -3.2057 -1.5906 0.4955
H 3.1673 -0.6797 1.9251
O -2.5990 -0.2242 -1.1727
H 0.8842 -2.0664 -0.1328
O 0.9231 -0.1511 1.4848
H -0.6062 -0.5742 -2.3366
C 1.1590 1.1640 -0.9555
C 0.3005 -1.0211 -1.9265
H 4.3542 0.6569 -2.8478
H -0.8056 1.7584 2.4646
H -0.5601 -2.6895 -0.8985
H -1.0196 -1.6818 1.2569
C 3.2197 1.9302 -1.5343
C 1.7287 0.7575 2.0962
F -2.4378 1.1404 1.4964
F -1.3966 -0.0670 2.9934
C -1.2130 0.8580 2.0209
C 3.4284 0.8029 -2.3078
C 1.3572 0.0307 -1.7659
C -0.9230 -1.0350 0.3867
N 2.9199 0.1774 2.3806
N 2.4990 -0.1492 -2.4302
O 1.4167 1.8861 2.3792
H -4.8651 -0.4316 0.0526
H -0.0253 2.3390 0.3141
C -0.3223 0.2861 0.9082
H -5.1509 -2.0731 0.6979
C -4.5537 -1.4721 0.0228
C -0.1031 1.3648 -0.1633
H 3.6476 0.7877 2.6987
H 0.6810 -1.7346 -2.6548
C -2.3151 -0.8687 -0.1923
N 2.0877 2.1120 -0.8483
SMILES: COC(=O)[C@H]1CCc2nccnc2C[C@@]1(OC(N)=O)C(F)F

25
C7H11NO6
O 0.9579 1.0808 -3.5270
H -0.0399 -0.0332 2.6158
H 0.8939 0.1248 -3.4331
O 0.1525 -0.8210 -1.4468
C 0.9206 -0.0465 0.6761
C -2.7033 -2.2650 0.6521
N 0.4258 1.4103 -1.2362
C -1.5173 -1.6752 1.3444
O 2.1154 2.0260 0.9616
C 2.0833 0.8237 1.0776
C 0.0420 1.6217 -2.6147
C 0.4851 0.1441 -0.7749
O 3.0852 0.1192 1.6137
H -2.4912 -2.2828 -0.4163
H 3.7735 0.7527 1.8581
H -0.4655 1.3560 1.5749
H 0.9045 2.1281 -0.7143
O -1.4504 -0.3377 1.1325
H 1.1828 -1.0930 0.7935
O -0.6997 -2.2754 1.9897
H 0.0029 2.6914 -2.7926
H -2.8653 -3.2750 1.0104
H -0.9468 1.1868 -2.7563
H -3.5849 -1.6501 0.8116
C -0.2614 0.2892 1.6002
SMILES: CC(=O)OC[C@H](C(=O)O)C(=O)NCO

26
C12H11NS2
C -1.5203 -1.7466 -0.7330
H -0.2990 1.8833 2.3322
C -0.2512 0.0403 -1.9281
C -1.9641 -3.4190 1.0422
C 0.3225 0.8601 -0.8573
H 2.9592 3.4168 2.1366
H 2.0629 1.4141 -1.9751
C -0.7935 -3.6532 0.3814
S -2.7585 -2.0316 0.4265
H 3.0414 2.7999 -0.1916
H -2.2994 0.1637 -1.2930
H 1.6515 3.0646 3.1241
C -0.5381 -2.6920 -0.6367
N 1.9699 3.2489 2.1889
H -2.0001 -0.9228 -2.6458
H -0.1368 -4.4776 0.6120
S 0.5064 -0.2538 -3.3508
C -1.6103 -0.5860 -1.6873
C 1.5494 1.5208 -1.0303
H 0.3365 -2.6930 -1.2701
H -2.4018 -3.9838 1.8473
C 2.0985 2.2942 -0.0293
C 0.2210 1.7853 1.3882
C -0.3262 1.0158 0.3770
H -1.2636 0.5159 0.5704
C 1.4437 2.4357 1.2018
SMILES: Nc1ccc(C(=S)Cc2cccs2)cc1

37
C15H21N
H 0.8696 2.3745 1.5379
H -1.2092 1.0744 -1.4312
H -3.9683 -1.6649 -0.0864
H -1.8296 1.8346 2.2425
H -0.0292 -1.2507 0.1531
H -2.5381 -2.6163 -0.4467
H -1.7174 2.3210 0.5556
H 2.0723 0.2671 2.7813
C -0.7138 0.0990 -1.3757
C 2.6251 0.2139 1.8517
H -3.2758 0.8406 0.0733
H -0.9284 -1.8363 -2.2915
H 5.4817 -1.1006 0.5840
H 0.3135 0.2518 -1.7093
C 0.8139 1.5960 0.7716
C -2.1236 -0.7767 0.5427
H -1.3937 -0.5022 -3.3349
H 0.6438 2.1063 -0.1785
C 2.8615 0.7798 -0.4639
H -2.0256 -1.3493 1.4708
H 2.4938 1.2790 -1.3516
C 3.8239 -0.4866 1.8064
H -3.4100 -1.7276 -2.5393
H 4.1954 -0.9742 2.6970
C -2.8825 -1.0517 -1.8652
C -1.7015 1.4582 1.2268
C 4.5480 -0.5576 0.6200
C 2.1242 0.8549 0.7161
N -2.7713 0.5030 0.8806
C -0.7119 -0.4010 0.0686
C -0.3732 0.6917 1.0887
C -1.4366 -0.8671 -2.3077
C 4.0642 0.0801 -0.5153
H -3.4004 -0.0893 -1.9279
H 4.6209 0.0356 -1.4410
C -2.9385 -1.5994 -0.4425
H -0.1731 0.1899 2.0400
SMILES: c1ccc(C[C@H]2CN[C@H]3CCCC[C@@H]23)cc1

37
C15H21N
H 4.3009 -3.1769 -1.3209
C 0.3210 0.8463 1.5448
H -1.6561 2.0499 2.9709
H -2.5691 -0.1556 -0.0685
C -2.0135 0.5241 0.6002
H 2.0241 -4.1428 -1.2055
H -3.5524 0.7361 2.0800
C 3.4358 -2.5505 -1.4844
H -2.0353 1.4709 -1.9636
C -0.0116 -0.0357 -2.0923
H 0.3060 1.9354 1.4545
H 1.3577 0.5264 1.4164
C 2.1578 -3.0913 -1.4189
H -2.0265 0.7261 4.0689
C -1.4066 1.8842 -1.1619
N -2.1055 1.9040 0.1240
C -2.5375 0.3356 2.0157
H 0.0523 -2.7087 -1.5779
H -3.0679 2.1979 0.0190
C 1.0457 -2.2808 -1.6288
H -1.1026 2.8876 -1.4568
H -2.6143 -0.7388 2.2057
H -0.1803 -0.6198 3.0445
H 0.4287 0.8929 3.6980
H -0.9085 -0.6523 -2.1937
C -0.5170 0.2506 0.4145
C -1.6410 0.9632 3.0761
H -0.3293 -0.8247 0.3616
H 0.7108 1.5263 -0.8240
C -0.2082 0.4680 2.9208
H 2.6121 0.6593 -2.1955
C 3.5935 -1.1963 -1.7654
C 2.4797 -0.3930 -1.9756
H 4.5844 -0.7675 -1.8219
C -0.2049 0.9414 -0.9309
C 1.1893 -0.9230 -1.9074
H 0.0885 0.5317 -3.0217
SMILES: c1ccc(C[C@H]2CN[C@@H]3CCCC[C@H]23)cc1